**Reaction thermochemistry, calculated (isolated molecules, 298.15 K, from a machine-learned potential, ±0.03 eV)**

reaction	heat of reaction (eV)
CC(=O)NC(CCN)CN(C)C + ClCl = CC(=O)NC(CCN)C(Cl)N(C)C + Cl	-1.593